Computed torsional profiles (isolated molecules, the rest relaxed at each angle, atoms numbered as in the SMILES, hydrogens last, machine-learned potential, ±0.004 eV):

N#CC/C=C/CF

C2-C3-C4-C5 angle (degrees): torsional energy (eV)
0: 0.000
15: 0.013
30: 0.050
45: 0.096
60: 0.126
75: 0.122
90: 0.096
105: 0.070
120: 0.059
135: 0.067
150: 0.093
165: 0.124
180: 0.139
195: 0.124
210: 0.093
225: 0.067
240: 0.059
255: 0.070
270: 0.096
285: 0.122
300: 0.126
315: 0.096
330: 0.050
345: 0.013

C=C[C@@H]1CO1

C1-C2-C3-C4 angle (degrees): torsional energy (eV)
0: 0.135
15: 0.131
30: 0.097
45: 0.056
60: 0.029
75: 0.025
90: 0.048
105: 0.094
120: 0.147
135: 0.179
150: 0.159
165: 0.103
180: 0.048
195: 0.011
210: 0.000
225: 0.016
240: 0.054
255: 0.101
270: 0.133
285: 0.133
300: 0.115
315: 0.099
330: 0.100
345: 0.117